Distorted molecules: calculated positions (Å), relaxed positions (Å), forces (kJ/mol/Å, ±0.9) and work on the way back, half of force times distance (kJ/mol); atoms in the order of the SMILES, hydrogens last

# NC[C@H](CC(=O)O)C[N+](=O)[O-]

21
positions, relaxed positions, forces, work
N 1.152 -0.153 -2.348 1.152 -0.153 -2.348 -1.0 -1.3 1.0 0.0
C 0.954 0.752 -1.220 0.954 0.752 -1.220 1.7 1.9 -2.2 0.0
C 0.536 -0.045 0.013 0.536 -0.045 0.013 -28.4 22.9 -2.1 0.0
C -0.800 -0.737 -0.213 -0.800 -0.737 -0.213 -252.4 226.7 -15.2 0.0
C -1.117 -1.764 0.834 -1.117 -1.764 0.834 -38.2 23.4 -4.4 0.0
O -0.376 -2.128 1.711 -0.376 -2.128 1.711 9.0 1.2 0.6 0.0
O -2.354 -2.267 0.676 -2.354 -2.267 0.676 2.5 -5.5 3.3 0.0
C 0.568 0.807 1.281 0.568 0.807 1.281 2.3 0.6 2.6 0.0
N -0.433 1.909 1.195 -0.433 1.909 1.195 1.3 2.6 1.2 0.0
O -1.572 1.663 1.568 -1.572 1.663 1.568 0.7 3.5 5.6 0.0
O -0.066 2.974 0.718 -0.066 2.974 0.718 0.1 -1.1 -2.2 0.0
H 1.243 0.367 -3.208 1.243 0.367 -3.208 -0.9 0.4 -0.9 0.0
H 2.008 -0.679 -2.232 2.008 -0.679 -2.232 1.6 -0.2 -0.1 0.0
H 0.166 1.458 -1.486 0.166 1.458 -1.486 0.5 -2.4 2.0 0.0
H 1.840 1.348 -0.974 1.840 1.348 -0.974 -0.3 -0.5 0.6 0.0
H 1.288 -0.819 0.191 1.288 -0.819 0.191 -3.6 -5.3 -0.1 0.0
H -0.773 -1.242 -1.180 -0.773 -1.242 -1.180 -21.1 20.1 -2.0 0.0
H -1.874 0.186 -0.268 -1.626 -0.027 -0.255 326.9 -285.9 15.1 71.1
H -2.476 -2.919 1.378 -2.476 -2.919 1.378 1.4 0.8 -2.6 0.0
H 0.306 0.217 2.152 0.306 0.217 2.152 -0.4 -0.6 -0.4 0.0
H 1.534 1.289 1.400 1.534 1.289 1.400 -1.7 -1.1 0.3 0.0

Sum of the work: 71.1 kJ/mol. Energy above the relaxed shape: 95.7 kJ/mol

# C#C/C=C/C=C/C=C\c1ccc(C(F)(F)F)cc1

29
positions, relaxed positions, forces, work
C -4.788 4.966 1.060 -4.646 4.929 1.059 907.0 -696.8 -1076.6 77.8
C -3.875 4.411 0.227 -3.943 4.387 0.239 -654.9 395.6 597.7 21.1
C -3.087 3.787 -0.757 -3.127 3.771 -0.747 -347.8 316.7 168.0 5.3
C -2.272 2.879 -0.509 -2.235 2.797 -0.470 635.7 -693.9 150.1 43.1
C -1.343 2.179 -1.545 -1.406 2.181 -1.475 -539.3 490.0 184.6 23.9
C -0.527 1.267 -1.270 -0.516 1.203 -1.202 421.1 -598.2 184.8 27.7
C 0.284 0.570 -2.336 0.338 0.618 -2.210 15.9 -191.3 601.4 33.7
C 1.161 -0.442 -2.068 1.197 -0.408 -2.045 -9.1 144.8 -252.5 -0.6
C 1.366 -1.193 -0.909 1.387 -1.215 -0.832 21.5 -200.2 409.7 18.2
C 0.253 -1.580 -0.027 0.318 -1.631 -0.034 297.8 -163.7 25.1 13.8
C 0.503 -2.429 1.079 0.534 -2.395 1.106 -179.5 81.0 1.1 -1.4
C 1.832 -2.734 1.372 1.827 -2.758 1.458 -78.2 -267.0 547.0 26.9
C 2.301 -3.535 2.724 2.092 -3.589 2.675 -2042.7 -1300.4 -2224.0 303.1
F 2.794 -3.094 3.510 3.014 -3.025 3.466 1685.2 1227.4 2111.8 181.3
F 0.931 -3.774 3.424 0.995 -3.774 3.415 60.7 -42.4 -110.3 2.4
F 2.617 -4.848 2.332 2.560 -4.805 2.354 73.9 159.7 86.7 2.3
C 2.909 -2.380 0.744 2.904 -2.376 0.661 184.9 330.8 -617.1 25.8
C 2.677 -1.612 -0.498 2.680 -1.619 -0.477 132.5 80.1 -84.0 -1.0
H -5.177 5.421 1.784 -5.260 5.401 1.785 -295.7 332.4 524.5 9.2
H -3.237 4.039 -1.704 -3.240 4.120 -1.766 -58.9 147.9 -382.9 17.9
H -2.146 2.427 0.509 -2.127 2.453 0.552 -12.5 75.2 -79.4 -0.8
H -1.540 2.516 -2.505 -1.515 2.530 -2.496 1.3 46.4 -187.7 -0.5
H -0.402 0.823 -0.184 -0.415 0.865 -0.177 -24.3 115.8 -216.0 1.8
H 0.391 0.974 -3.218 0.310 1.092 -3.185 4.1 218.9 -435.8 5.6
H 1.870 -0.680 -2.873 1.841 -0.662 -2.879 -35.8 8.5 14.2 0.6
H -0.739 -1.457 -0.323 -0.693 -1.380 -0.322 -130.9 56.3 -44.8 -0.9
H -0.372 -2.788 1.750 -0.300 -2.713 1.713 185.7 58.1 -127.1 11.2
H 3.928 -2.653 0.934 3.908 -2.670 0.932 15.4 -17.3 48.8 -0.1
H 3.610 -1.229 -1.191 3.516 -1.323 -1.098 -233.0 -114.2 182.6 24.8

Sum of the work: 872.4 kJ/mol. Energy above the relaxed shape: 815.1 kJ/mol

# O=P(O)(O)Oc1cccc(S)c1

19
positions, relaxed positions, forces, work
O 0.543 2.391 -1.701 0.524 2.322 -1.671 79.1 -57.5 277.4 5.4
P 0.971 2.242 -0.248 0.956 2.261 -0.281 -202.4 425.7 -802.7 18.8
O -0.065 2.787 0.675 -0.115 2.730 0.776 2146.8 -1628.8 1011.2 43.8
O 2.247 2.996 0.068 2.236 3.110 0.062 210.5 177.0 66.9 8.7
O 1.431 0.938 0.193 1.391 0.857 0.293 -18.1 -730.4 303.7 45.1
C 0.544 -0.171 0.337 0.508 -0.218 0.337 -134.9 -190.5 189.2 6.9
C 0.366 -0.978 1.603 0.398 -0.892 1.543 482.1 719.8 -403.9 50.8
C -0.339 -2.053 1.561 -0.439 -1.999 1.605 -479.1 -412.7 336.9 20.2
C -1.280 -2.375 0.572 -1.152 -2.416 0.489 272.1 -45.8 -127.4 23.6
C -0.867 -1.705 -0.643 -1.023 -1.722 -0.715 -825.1 -722.9 -53.1 72.4
S -1.986 -2.339 -2.118 -1.940 -2.306 -2.102 86.8 -119.5 295.2 2.4
C -0.260 -0.596 -0.720 -0.180 -0.616 -0.799 574.6 742.0 -336.8 28.9
H -0.633 3.192 0.501 -0.806 3.254 0.362 -2354.6 1674.8 -752.7 307.9
H 2.600 3.330 -0.748 2.701 3.364 -0.740 41.2 40.2 -34.9 2.6
H 0.990 -0.504 2.318 0.956 -0.547 2.400 20.6 -63.7 139.6 6.7
H -0.516 -2.541 2.562 -0.540 -2.540 2.535 45.5 18.2 -103.9 0.9
H -1.935 -3.289 0.719 -1.805 -3.275 0.550 79.8 143.1 -73.4 12.4
H -1.692 -1.375 -2.864 -1.615 -1.306 -2.926 57.1 202.4 -168.0 14.4
H -0.060 0.039 -1.745 -0.056 -0.062 -1.719 -81.9 -171.4 236.8 11.6

Sum of the work: 683.6 kJ/mol. Energy above the relaxed shape: 624.2 kJ/mol

# CC(=O)Oc1ccc(OC(F)(F)F)o1

19
positions, relaxed positions, forces, work
C 2.328 2.660 -1.368 2.488 2.705 -1.447 557.6 505.4 -451.3 73.8
C 1.958 1.320 -1.524 1.868 1.344 -1.470 -377.6 -305.0 17.4 13.8
O 2.243 0.369 -2.223 2.218 0.407 -2.126 -19.0 230.7 188.4 13.8
O 0.729 1.350 -0.604 0.810 1.307 -0.601 181.7 -265.7 -182.5 12.8
C 0.065 0.139 -0.491 0.114 0.156 -0.453 211.3 -39.2 -332.5 -1.5
C 0.121 -1.176 -1.223 0.147 -1.099 -0.962 -35.6 491.3 327.6 61.2
C -0.828 -1.846 -0.573 -0.941 -1.789 -0.320 -504.0 291.1 523.2 103.0
C -1.624 -0.968 0.585 -1.506 -0.888 0.505 751.2 39.5 -747.0 75.8
O -2.692 -0.894 1.351 -2.585 -0.932 1.331 14.3 -16.0 -248.5 3.6
C -2.396 -1.532 2.422 -2.353 -1.454 2.568 56.9 106.1 762.0 61.0
F -3.368 -1.167 3.232 -3.457 -1.304 3.268 -117.6 -112.5 78.3 14.3
F -2.258 -2.882 2.499 -2.056 -2.748 2.508 40.0 239.0 -102.1 19.6
F -1.270 -0.827 3.259 -1.355 -0.841 3.189 -156.4 -236.2 -290.5 18.5
O -0.853 0.318 0.335 -0.883 0.316 0.446 -407.1 -201.8 302.5 23.1
H 3.040 2.955 -0.633 2.917 2.889 -0.464 -44.9 -28.8 179.6 18.9
H 3.386 2.751 -2.153 3.261 2.755 -2.204 -294.4 -20.2 111.4 15.5
H 1.723 3.607 -1.693 1.728 3.462 -1.624 46.2 -240.9 75.4 20.2
H 0.968 -1.528 -1.671 0.837 -1.478 -1.688 158.7 -67.2 -142.0 -10.9
H -1.222 -2.757 -0.471 -1.249 -2.810 -0.456 -61.4 -369.5 -69.3 10.1

Sum of the work: 546.5 kJ/mol. Energy above the relaxed shape: 653.4 kJ/mol